# Conformers of COc1c(C(F)(F)F)cc(C[C@H](CO)N(C)C)c(Br)c1Br (calculated, isolated molecules, atoms numbered as in the SMILES, hydrogens last, machine-learned potential, ±0.004 eV)

| conformer | shape | energy above the lowest (eV) |
| --- | --- | --- |
| 1 | C1-O2-C3-C4 103°; C3-C4-C5-F6 -59°; C9-C10-C11-C12 -107°; C10-C11-C12-C13 -171°; C11-C12-C13-O14 -177°; hydrogen bond O14-H···N15 2.11 Å | 0.000 |
| 2 | C1-O2-C3-C4 102°; C3-C4-C5-F6 -178°; C9-C10-C11-C12 -77°; C10-C11-C12-C13 -72°; C11-C12-C13-O14 179°; hydrogen bond O14-H···N15 2.17 Å | 0.006 |
| 3 | C1-O2-C3-C4 -102°; C3-C4-C5-F6 60°; C9-C10-C11-C12 57°; C10-C11-C12-C13 -168°; C11-C12-C13-O14 -177°; hydrogen bond O14-H···N15 2.10 Å | 0.047 |
| 4 | C1-O2-C3-C4 102°; C3-C4-C5-F6 -59°; C9-C10-C11-C12 -8°; C10-C11-C12-C13 -74°; C11-C12-C13-O14 -178°; hydrogen bond O14-H···N15 2.15 Å | 0.067 |
| 5 | C1-O2-C3-C4 102°; C3-C4-C5-F6 -179°; C9-C10-C11-C12 95°; C10-C11-C12-C13 -63°; C11-C12-C13-O14 -50° | 0.070 |